Distorted molecules, calculated positions (Å), relaxed positions (Å), forces (eV/Å, ±0.009) and work on the way back, half of force times distance (eV). Atoms in the order of the SMILES, hydrogens last

O=C[C@H](/C=C/c1ccc(F)cc1)CO

Positions:
O1 3.17 2.66 1.25
C2 2.55 2.04 0.31
C3 2.47 0.66 0.30
C4 0.82 0.16 0.44
C5 0.22 -0.11 -0.71
C6 -1.09 -0.41 -0.84
C7 -2.02 -0.53 0.33
C8 -3.38 -0.80 0.15
C9 -3.92 -0.99 -1.01
F10 -5.31 -1.23 -1.04
C11 -3.22 -0.96 -2.24
C12 -1.89 -0.72 -2.18
C13 3.07 -0.07 1.56
O14 2.54 0.38 2.67
H15 2.07 2.53 -0.44
H16 2.75 0.13 -0.55
H17 0.45 0.34 1.36
H18 0.70 -0.27 -1.69
H19 -1.62 -0.32 1.32
H20 -4.00 -0.79 1.12
H21 -3.56 -1.17 -3.06
H22 -1.06 -0.66 -2.93
H23 3.05 -1.28 1.53
H24 4.21 0.17 1.62
H25 2.77 1.20 2.75

Relaxed positions:
O1 3.10 2.66 1.23
C2 2.56 2.04 0.34
C3 2.38 0.53 0.36
C4 0.91 0.23 0.36
C5 0.23 -0.16 -0.72
C6 -1.20 -0.45 -0.80
C7 -2.02 -0.52 0.34
C8 -3.38 -0.79 0.23
C9 -3.91 -0.99 -1.03
F10 -5.22 -1.25 -1.15
C11 -3.14 -0.95 -2.18
C12 -1.78 -0.68 -2.05
C13 3.11 -0.09 1.55
O14 2.58 0.33 2.78
H15 2.14 2.55 -0.54
H16 2.82 0.16 -0.58
H17 0.42 0.38 1.31
H18 0.78 -0.28 -1.66
H19 -1.60 -0.37 1.32
H20 -4.02 -0.84 1.09
H21 -3.59 -1.12 -3.14
H22 -1.16 -0.64 -2.93
H23 3.00 -1.17 1.51
H24 4.18 0.14 1.48
H25 2.80 1.26 2.86

Forces:
O1 -2.10 -1.37 -2.94
C2 3.73 2.79 5.24
C3 -3.36 -6.15 3.25
C4 5.18 1.92 -3.33
C5 2.24 -0.37 -1.40
C6 -10.31 -2.46 0.25
C7 2.79 0.91 -2.56
C8 0.55 0.72 5.70
C9 -3.21 -0.87 -4.02
F10 1.93 0.31 -0.22
C11 3.76 2.01 9.52
C12 5.88 1.56 3.38
C13 4.52 -2.12 -3.23
O14 -4.15 -6.29 2.67
H15 -1.41 2.14 -2.39
H16 0.63 -0.31 -1.75
H17 -1.38 0.27 2.64
H18 0.75 0.62 0.66
H19 -0.30 -0.26 -0.19
H20 0.76 -0.18 -1.89
H21 -4.59 -2.34 -9.17
H22 -1.89 -0.33 -0.27
H23 -0.47 2.85 -0.27
H24 -1.55 -0.54 -0.64
H25 2.00 7.49 0.98

Work:
O1 0.10
C2 0.10
C3 0.65
C4 0.43
C5 0.03
C6 0.62
C7 -0.01
C8 0.23
C9 0.02
F10 0.10
C11 0.45
C12 0.57
C13 0.13
O14 0.22
H15 0.09
H16 0.04
H17 -0.04
H18 0.04
H19 0.00
H20 0.03
H21 0.38
H22 0.09
H23 0.17
H24 0.08
H25 0.31

Sum of the work: 4.83 eV. Energy above the relaxed shape: 4.96 eV

CN(C)CN(C)/C=C/C(=O)O

Positions:
C1 -1.38 -2.64 -1.89
N2 -1.37 -1.03 -1.11
C3 -1.51 -1.41 0.28
C4 0.19 -0.87 -1.13
N5 0.39 0.46 -0.74
C6 -0.14 1.64 -1.03
C7 1.16 0.60 0.41
C8 1.20 1.74 1.36
C9 1.98 1.58 2.42
O10 2.47 0.87 3.03
O11 2.06 2.94 3.14
H12 -2.43 -2.62 -1.68
H13 -0.94 -3.43 -1.37
H14 -1.06 -2.23 -2.87
H15 -2.80 -1.71 0.73
H16 -1.50 -0.49 0.99
H17 -0.95 -2.14 0.93
H18 0.92 -1.30 -0.66
H19 0.55 -0.88 -2.15
H20 0.34 2.48 -1.44
H21 -0.72 1.22 -2.30
H22 -1.04 1.87 -0.64
H23 1.61 -0.36 0.96
H24 0.80 2.69 0.73
H25 2.59 2.73 3.87

Relaxed positions:
C1 -1.49 -2.42 -1.77
N2 -1.22 -1.21 -1.01
C3 -1.54 -1.40 0.39
C4 0.17 -0.82 -1.18
N5 0.44 0.49 -0.64
C6 -0.27 1.61 -1.21
C7 1.08 0.63 0.53
C8 1.21 1.77 1.25
C9 1.97 1.71 2.49
O10 2.52 0.74 2.96
O11 2.01 2.91 3.11
H12 -2.55 -2.67 -1.68
H13 -0.90 -3.28 -1.42
H14 -1.27 -2.25 -2.82
H15 -2.59 -1.67 0.48
H16 -1.37 -0.48 0.95
H17 -0.94 -2.20 0.85
H18 0.86 -1.53 -0.70
H19 0.38 -0.82 -2.26
H20 0.42 2.45 -1.35
H21 -0.67 1.32 -2.18
H22 -1.09 1.93 -0.57
H23 1.53 -0.28 0.93
H24 0.78 2.71 0.96
H25 2.54 2.77 3.91

Forces:
C1 -1.89 5.19 0.10
N2 4.57 -5.62 0.91
C3 -5.25 1.22 5.14
C4 -5.40 4.79 -5.92
N5 5.94 0.23 6.35
C6 -3.94 -0.70 -8.68
C7 -0.04 -0.52 4.31
C8 -3.96 -0.81 -10.87
C9 -4.73 15.24 -1.95
O10 8.22 -14.96 8.32
O11 -1.63 0.77 -2.90
H12 -0.79 -0.98 -1.05
H13 1.36 -0.60 0.55
H14 -0.29 -1.37 0.35
H15 3.44 0.55 -2.01
H16 0.42 -0.75 -1.36
H17 0.16 0.11 -1.73
H18 2.98 -4.17 3.63
H19 -0.62 -0.53 -0.76
H20 1.71 0.80 0.17
H21 1.22 1.51 2.90
H22 -2.74 0.87 2.13
H23 -0.90 1.83 -1.79
H24 1.26 -1.70 2.83
H25 0.92 -0.39 1.31

Work:
C1 0.68
N2 0.89
C3 0.37
C4 0.32
N5 0.47
C6 1.05
C7 0.25
C8 0.57
C9 0.95
O10 0.89
O11 0.07
H12 0.07
H13 -0.03
H14 0.05
H15 0.62
H16 0.05
H17 0.07
H18 0.32
H19 0.08
H20 0.06
H21 0.28
H22 0.17
H23 0.14
H24 0.30
H25 0.00

Sum of the work: 8.68 eV. Energy above the relaxed shape: 9.86 eV